## Reaction enthalpies from bond strengths (computed, isolated molecules, 298.15 K, bond dissociation enthalpies in kJ/mol, machine-learned potential, ±3 kJ/mol)

CC(C)(C)CC(N)Cc1ccccc1 + F → CC(C)(C)CC(N)CF + c1ccccc1: ΔH 57 kJ/mol
  broken: C-C in CC(C)(C)CC(N)Cc1ccccc1 435, F-H in F 570
  formed: C-F in CC(C)(C)CC(N)CF 477, C-H in c1ccccc1 471